## Computed enthalpies of isomers (isolated molecules, 298.15 K, ±1.3 kJ/mol)

### C7H8F3NO3S

isomer                                  enthalpy above the lowest of these (kJ/mol)
FC(F)(F)O[C@@]12CN[C@H]3OCO[C@]31CS2    0
FC(F)(F)O[C@@]12CN[C@@H]3OCO[C@@]31CS2  101
FC(F)(F)O[C@@]12CN[C@@H]3OCO[C@]31CS2   111
FC(F)(F)O[C@@]12CN[C@H]3OCO[C@@]31CS2   407

### C13H15F3O4

isomer                                              enthalpy above the lowest of these (kJ/mol)
CC(C)(C#C[C@@]12OCO[C@@H]1CC[C@H](C(F)(F)F)O2)C=O   0
CC(C)(C#C[C@@]12OCO[C@@H]1CC[C@@H](C(F)(F)F)O2)C=O  3
CC(C)(C#C[C@@]12OCO[C@H]1CC[C@H](C(F)(F)F)O2)C=O    38
CC(C)(C#C[C@@]12OCO[C@H]1CC[C@@H](C(F)(F)F)O2)C=O   52

### C14H18N6O2S

isomer                                              enthalpy above the lowest of these (kJ/mol)
C(=N\c1cnc(CN[C@@]23CCC[C@@H]2CCO3)s1)/Oc1cnn[nH]1  0
C(=N/c1cnc(CN[C@@]23CCC[C@@H]2CCO3)s1)/Oc1cnn[nH]1  1
C(=N\c1cnc(CN[C@@]23CCC[C@H]2CCO3)s1)/Oc1cnn[nH]1   52
C(=N/c1cnc(CN[C@@]23CCC[C@H]2CCO3)s1)/Oc1cnn[nH]1   62

### C14H27F3N4O2

isomer                                                                enthalpy above the lowest of these (kJ/mol)
CN[C@@H]1N[C@@H](N(N)C(C)=O)[C@@H](OC(F)(F)F)[C@H](C(C)(C)C)[C@H]1C   0
CN[C@@H]1N[C@@H](N(N)C(C)=O)[C@@H](OC(F)(F)F)[C@@H](C(C)(C)C)[C@H]1C  20
CN[C@@H]1N[C@@H](N(N)C(C)=O)[C@H](OC(F)(F)F)[C@H](C(C)(C)C)[C@@H]1C   27

### C5H9F2NO

isomer          enthalpy above the lowest of these (kJ/mol)
OCC/C=N/CC(F)F  0
OCC/C=N\CC(F)F  20

### C23H38S

isomer                                                                 enthalpy above the lowest of these (kJ/mol)
C1CC[C@@H]2[C@@H](C1)CCCC[C@@H]2SC[C@]12CC[C@H]3CCC[C@H]3[C@H]1CC2     0
C1CC[C@@H]2[C@@H](C1)CCCC[C@@H]2SC[C@]12CC[C@@H]3CCC[C@H]3[C@H]1CC2    1
C1CC[C@@H]2[C@@H](C1)CCCC[C@@H]2SC[C@@]12CC[C@@H]3CCC[C@@H]3[C@H]1CC2  23
C1CC[C@@H]2[C@@H](C1)CCCC[C@H]2SC[C@@]12CC[C@@H]3CCC[C@H]3[C@H]1CC2    75

### C6H7N

isomer        enthalpy above the lowest of these (kJ/mol)
C=C/C=C/CC#N  0
C=C/C=C\CC#N  9

### C18H15N3O2

isomer                                   enthalpy above the lowest of these (kJ/mol)
CC(=O)Nc1cccc2cc(/N=C/c3ccccc3)c(O)nc12  0
CC(=O)Nc1cccc2cc(/N=C\c3ccccc3)c(O)nc12  23